Conformers of Nc1ccc(C2=CCC[C@H]2[SiH3])cc1 (calculated, gas phase, atoms numbered as in the SMILES, hydrogens last, from a machine-learned potential, ±0.4 kJ/mol)

conformer	shape	relative energy (kJ/mol)
1	H14-N1-C2-C3 -156°; C4-C5-C6-C7 164°	0.00
2	H14-N1-C2-C3 27°; C4-C5-C6-C7 148°	3.41